Deprotonation enthalpies (computed, gas phase, 298.15 K, from a machine-learned potential, ±0.5 kcal/mol)

**CC(CCc1ccccc1)OO**

{"ion_formed": "CC(CCc1ccccc1)O[O-]", "atom": "O", "deprotonation_enthalpy_kcal_per_mol": 364.4}

**CC(CN)CCBr**

{"ion_formed": "CC(C[NH-])CCBr", "atom": "N", "deprotonation_enthalpy_kcal_per_mol": 388.5}

**CC(CN)CCC(C)(C)C**

{"ion_formed": "CC(C[NH-])CCC(C)(C)C", "atom": "N", "deprotonation_enthalpy_kcal_per_mol": 393.2}

**CC(CN)CCC(N)=O**

{"ion_formed": "CC(CN)CCC([NH-])=O", "atom": "N", "deprotonation_enthalpy_kcal_per_mol": 358.6}
{"ion_formed": "CC(CN)C[CH-]C(N)=O", "atom": "C", "deprotonation_enthalpy_kcal_per_mol": 371.9}